Geometry and vibrations (computed, gas phase, Å, at the energy minimum)

**C[C@@](N)(O)C(F)(F)F, C3H6F3NO**

Frequencies (harmonic, cm-1): 85, 193, 230, 235, 251, 336, 346, 362, 408, 457, 507, 594, 598, 623, 775, 865, 917, 998, 1057, 1107, 1211, 1229, 1242, 1280, 1360, 1416, 1432, 1499, 1510, 1662, 3062, 3145, 3162, 3516, 3611, 3824
Zero-point energy: 64.5 kcal/mol
Entropy at 298.15 K (vibrations below 60 cm^-1 counted as 60): 368.4 J/(mol K)
Rotational constants (GHz): 2.675, 1.857, 1.830

14
C[C@@](N)(O)C(F)(F)F
H -1.523 0.366 -1.494
C -0.910 0.837 -0.729
F 0.259 0.923 1.862
F 1.710 1.453 0.359
C 0.993 0.444 0.846
H -1.555 1.202 0.068
N -0.621 -1.339 0.304
H 0.010 -1.945 0.812
F 1.840 -0.450 1.360
H -1.374 -1.067 0.920
H -0.376 1.675 -1.167
O 0.967 -0.612 -1.219
H 0.502 -1.296 -1.709
C 0.080 -0.191 -0.213

**C[C@@](N)(O)[C@@H]1CO1, C4H9NO2**

Frequencies (harmonic, cm-1): 97, 222, 226, 277, 309, 365, 385, 454, 487, 545, 594, 750, 843, 871, 911, 945, 980, 1026, 1053, 1107, 1164, 1180, 1198, 1212, 1282, 1295, 1389, 1430, 1466, 1497, 1506, 1530, 1665, 3054, 3127, 3135, 3149, 3160, 3227, 3495, 3584, 3769
Zero-point energy: 85.7 kcal/mol
Entropy at 298.15 K (vibrations below 60 cm^-1 counted as 60): 349.1 J/(mol K)
Rotational constants (GHz): 4.227, 2.203, 2.048

16
C[C@@](N)(O)[C@@H]1CO1
C 1.165 -1.116 -0.547
H -1.886 -0.386 -0.054
H -0.265 -0.056 -2.514
O -1.132 1.378 1.062
O -1.169 -0.989 -0.284
C 0.113 0.829 0.611
H 1.070 -1.789 -1.398
H -0.814 -0.421 2.155
H 1.200 -1.710 0.363
H 2.086 -0.547 -0.653
H 0.899 1.562 0.472
C -0.024 -0.180 -0.510
N -0.085 0.575 -1.743
H -0.851 1.237 -1.709
H 0.063 1.070 2.795
C -0.369 0.544 1.955

**C[C@@](N)(O)[C@H]1CO1, C4H9NO2**

Frequencies (harmonic, cm-1): 104, 220, 251, 272, 307, 358, 391, 419, 477, 544, 586, 747, 853, 874, 902, 959, 988, 1018, 1052, 1106, 1162, 1176, 1183, 1217, 1279, 1335, 1382, 1415, 1455, 1497, 1508, 1529, 1668, 3046, 3126, 3130, 3136, 3157, 3225, 3507, 3593, 3767
Zero-point energy: 85.7 kcal/mol
Entropy at 298.15 K (vibrations below 60 cm^-1 counted as 60): 348.6 J/(mol K)
Rotational constants (GHz): 4.230, 2.200, 2.047

16
C[C@@](N)(O)[C@H]1CO1
H -0.243 -0.990 -2.878
O 0.780 0.515 -1.776
N -0.972 -0.911 1.088
C -0.121 0.077 0.491
H 0.688 0.786 2.345
C -0.377 -0.291 -2.064
H 1.613 -0.543 1.617
H -1.250 -0.612 2.013
H -1.814 -1.012 0.537
C 1.054 0.367 1.408
O -0.855 1.274 0.251
H -0.332 1.799 -0.367
H 1.718 1.094 0.942
H 1.048 -1.323 -0.748
H -1.314 0.247 -2.029
C 0.377 -0.476 -0.829

**C[C@@](N)(O)CC#N, C4H8N2O**

Frequencies (harmonic, cm-1): 90, 137, 231, 308, 333, 352, 380, 386, 436, 439, 491, 608, 804, 849, 913, 927, 967, 1001, 1055, 1156, 1186, 1268, 1304, 1318, 1405, 1456, 1468, 1496, 1503, 1671, 2293, 3057, 3082, 3139, 3140, 3153, 3498, 3589, 3799
Zero-point energy: 78.2 kcal/mol
Entropy at 298.15 K (vibrations below 60 cm^-1 counted as 60): 357.0 J/(mol K)
Rotational constants (GHz): 4.820, 1.813, 1.793

15
C[C@@](N)(O)CC#N
H -2.035 -0.149 0.802
H -0.498 -1.899 -1.072
C 0.773 0.506 -0.824
H 0.895 -2.112 0.015
H 0.367 0.361 -1.823
N -1.444 0.296 0.112
H -0.746 -2.210 0.653
C -0.111 -1.708 -0.075
H 1.783 0.102 -0.785
C 0.823 1.935 -0.527
O 0.481 -0.087 1.502
H -1.469 1.295 0.281
C -0.104 -0.222 0.210
H 0.476 0.844 1.744
N 0.807 3.048 -0.212

**C[C@@](N)(O)CCF, C4H10FNO**

Frequencies (harmonic, cm-1): 68, 171, 236, 276, 308, 327, 359, 414, 430, 470, 483, 576, 750, 864, 898, 915, 962, 998, 1037, 1087, 1095, 1170, 1192, 1265, 1282, 1356, 1371, 1418, 1423, 1439, 1469, 1500, 1503, 1530, 1672, 3045, 3049, 3074, 3102, 3127, 3131, 3133, 3494, 3576, 3809
Zero-point energy: 92.7 kcal/mol
Entropy at 298.15 K (vibrations below 60 cm^-1 counted as 60): 361.7 J/(mol K)
Rotational constants (GHz): 4.124, 1.802, 1.740

17
C[C@@](N)(O)CCF
C -1.679 -0.112 0.904
H 0.109 1.906 0.347
O 1.415 -0.328 0.935
H 0.881 -0.102 1.703
C 0.517 1.380 -0.514
H -1.927 0.903 0.602
C 0.623 -0.111 -0.237
F -1.089 -0.021 2.171
N 1.284 -0.740 -1.352
C -0.745 -0.780 -0.074
H 2.206 -0.335 -1.456
H 1.424 -1.721 -1.142
H -2.596 -0.685 1.023
H -0.581 -1.817 0.224
H 1.512 1.777 -0.704
H -0.110 1.570 -1.384
H -1.243 -0.786 -1.045

**C[C@@](N)(O)CN, C3H10N2O**

Frequencies (harmonic, cm-1): 124, 205, 232, 253, 341, 368, 374, 442, 487, 548, 599, 786, 861, 902, 916, 964, 990, 1048, 1088, 1118, 1217, 1247, 1306, 1338, 1385, 1417, 1475, 1495, 1500, 1506, 1652, 1679, 3040, 3051, 3109, 3130, 3145, 3493, 3525, 3573, 3610, 3744
Zero-point energy: 90.5 kcal/mol
Entropy at 298.15 K (vibrations below 60 cm^-1 counted as 60): 342.6 J/(mol K)
Rotational constants (GHz): 4.917, 2.732, 2.684

16
C[C@@](N)(O)CN
H 1.406 -1.310 2.105
H 1.752 -0.428 -0.646
C 0.150 -0.054 1.072
H -0.825 -0.053 1.563
H -0.127 2.351 -0.218
O 1.246 0.303 -1.024
H 0.750 0.755 1.485
H -0.811 1.731 -1.720
N 0.885 -1.310 1.242
H -0.331 -1.712 -0.944
H -1.016 -0.652 -1.956
C -0.720 1.548 -0.650
N -0.854 -0.844 -0.975
C -0.038 0.219 -0.417
H -1.713 1.546 -0.207
H 0.245 -2.091 1.290